Car of single atoms of C and N, C22N4, computed

Start (Å):
C (-4.96, 0.02, 0.01); C (-3.55, -0.07, 0.06); C (-2.08, -0.06, 0.07); C (-0.54, 0.03, -0.11); C (0.88, 0.03, 0.07); C (2.41, 0.02, -0.08); C (3.79, -0.02, -0.01); C (5.14, 0.31, 0.03); C (5.01, 1.77, -0.08); C (3.76, 1.92, -0.06); C (2.39, 2.26, -0.06); C (1.76, 3.58, 0.01); C (0.52, 3.98, 0.07); C (-0.89, 3.93, 0.00); C (-2.16, 3.66, -0.02); C (-2.85, 2.36, -0.03); C (-4.09, 1.99, -0.03); C (-5.07, 1.57, -0.01); N (-1.59, -1.54, -0.01); N (-4.48, -1.48, -0.01); N (-3.82, -2.74, 0.06); N (-2.33, -2.74, -0.01); C (4.47, -1.48, -0.02); C (1.63, -1.53, 0.05); C (2.24, -2.81, -0.03); C (3.76, -2.59, 0.02)

Relaxed: C22N4
Energy released: 2856 kJ/mol, ±2%

Heated to 2200 K, 1.5 ps at each temperature: C22 and 2 N2

---

Fish of single atoms of Na, Na14

Start (Å):
Na (3.29, 0.73, 0.08); Na (1.80, 1.50, 0.02); Na (0.38, 2.39, -0.09); Na (-1.12, 1.52, 0.03); Na (-2.23, 0.30, 0.01); Na (-3.58, -0.86, -0.03); Na (-4.74, -1.62, -0.04); Na (-4.93, 0.02, -0.00); Na (-4.83, 1.80, 0.04); Na (-3.71, 0.77, 0.01); Na (-1.19, -1.46, -0.01); Na (0.29, -2.23, 0.05); Na (1.85, -1.59, 0.05); Na (3.28, -0.79, 0.08)

Relaxed: Na14
Energy released: 6194 kJ/mol, ±2%

---

Spider of single atoms of H and N, H22N16

Start (Å):
H 0.72 0.72 -0.11
H -0.15 0.79 0.08
H -0.94 0.45 0.02
H -0.79 -0.31 -0.04
H -0.18 -0.84 0.05
H 0.55 -0.81 0.02
N 1.71 0.78 0.48
N 2.52 1.03 0.81
N 3.04 1.22 0.06
N 3.70 1.68 -0.69
H 0.74 1.73 0.53
H 1.08 2.54 0.74
H 1.32 3.08 0.04
H 1.52 3.73 -0.76
N -0.73 1.74 0.49
N -1.03 2.44 0.81
N -1.37 3.17 0.07
N -1.71 3.59 -0.57
H -1.67 0.67 0.45
H -2.51 1.07 0.74
H -3.23 1.35 0.10
H -3.62 1.61 -0.65
N -1.71 -0.80 0.51
N -2.59 -1.03 0.80
N -3.07 -1.31 0.07
N -3.74 -1.53 -0.71
H -0.75 -1.80 0.46
H -0.95 -2.41 0.75
H -1.24 -3.15 0.08
H -1.52 -3.67 -0.68
N 0.78 -1.75 0.53
N 0.95 -2.53 0.72
N 1.31 -2.96 0.06
N 1.57 -3.58 -0.65
H 1.80 -0.72 0.41
H 2.42 -1.13 0.81
H 3.08 -1.25 -0.00
H 3.78 -1.56 -0.67

Relaxed: H2N2, 10 H2 (hydrogen) and 7 N2 (nitrogen)
Energy released: 16255 kJ/mol, ±2%

Relaxed positions (Å):
H 2.61 1.91 -0.66
H 1.24 2.08 0.40
H -2.01 0.81 -0.82
H -1.55 0.23 -0.77
H 0.44 -2.03 -0.54
H -0.22 -2.24 -0.30
N 2.25 1.89 0.32
N 2.95 1.67 1.29
N 4.92 2.71 -1.02
N 6.01 2.84 -0.90
H 1.83 4.42 2.30
H 1.51 5.07 2.11
H 1.67 4.88 -0.76
H 1.24 4.66 -1.33
N -0.88 2.96 1.26
N -1.72 3.48 1.74
N -2.15 5.89 -0.60
N -3.19 5.91 -0.97
H -4.44 2.14 1.61
H -4.46 1.41 1.73
H -4.86 2.20 -1.13
H -4.76 2.57 -1.77
N -3.04 -2.00 0.97
N -3.70 -1.42 1.62
N -5.98 -2.75 -0.84
N -6.53 -2.92 -1.77
H -1.55 -4.62 1.17
H -1.04 -4.96 1.58
H -1.31 -6.22 -1.14
H -1.40 -6.46 -1.83
N 2.44 -3.69 1.41
N 1.82 -4.19 2.16
N 3.36 -6.54 -0.25
N 3.59 -6.58 -1.32
H 4.12 -0.57 2.13
H 4.30 -1.29 2.13
H 3.91 -0.37 -0.68
H 3.70 -0.60 -1.35